# Conformers, computed (gas phase, atoms numbered as in the SMILES, hydrogens last, ±0.004 eV)

## C=C[C@@H](C[C@H](C=C)[C@@H]1CO1)OC(C)=O

{"conformer": "1", "shape": "C1-C2-C3-C4 116°; C2-C3-C4-C5 -67°; C3-C4-C5-C6 -62°; C4-C5-C6-C7 121°; C4-C5-C8-C9 146°", "delta_e_ev": 0.000}
{"conformer": "2", "shape": "C1-C2-C3-C4 117°; C2-C3-C4-C5 -178°; C3-C4-C5-C6 -171°; C4-C5-C6-C7 114°; C4-C5-C8-C9 140°", "delta_e_ev": 0.002}
{"conformer": "3", "shape": "C1-C2-C3-C4 114°; C2-C3-C4-C5 -67°; C3-C4-C5-C6 -60°; C4-C5-C6-C7 129°; C4-C5-C8-C9 -90°", "delta_e_ev": 0.006}
{"conformer": "4", "shape": "C1-C2-C3-C4 5°; C2-C3-C4-C5 -179°; C3-C4-C5-C6 -176°; C4-C5-C6-C7 0°; C4-C5-C8-C9 -98°", "delta_e_ev": 0.021}
{"conformer": "5", "shape": "C1-C2-C3-C4 107°; C2-C3-C4-C5 51°; C3-C4-C5-C6 -179°; C4-C5-C6-C7 114°; C4-C5-C8-C9 134°", "delta_e_ev": 0.044}

## C=C[C@@H](C[C@H](C=C)[C@H]1CO1)OC(C)=O

{"conformer": "1", "shape": "C1-C2-C3-C4 -3°; C2-C3-C4-C5 -76°; C3-C4-C5-C6 -65°; C4-C5-C6-C7 124°; C4-C5-C8-C9 -142°", "delta_e_ev": 0.000}
{"conformer": "2", "shape": "C1-C2-C3-C4 111°; C2-C3-C4-C5 -70°; C3-C4-C5-C6 -61°; C4-C5-C6-C7 140°; C4-C5-C8-C9 107°", "delta_e_ev": 0.010}
{"conformer": "3", "shape": "C1-C2-C3-C4 -112°; C2-C3-C4-C5 180°; C3-C4-C5-C6 -179°; C4-C5-C6-C7 -3°; C4-C5-C8-C9 -151°", "delta_e_ev": 0.010}
{"conformer": "4", "shape": "C1-C2-C3-C4 126°; C2-C3-C4-C5 179°; C3-C4-C5-C6 41°; C4-C5-C6-C7 113°; C4-C5-C8-C9 -137°", "delta_e_ev": 0.035}
{"conformer": "5", "shape": "C1-C2-C3-C4 113°; C2-C3-C4-C5 -107°; C3-C4-C5-C6 -179°; C4-C5-C6-C7 115°; C4-C5-C8-C9 -153°", "delta_e_ev": 0.042}

## C=C[C@H](C[C@H](C=C)OC(C)=O)[C@@H]1CO1

{"conformer": "1", "shape": "C1-C2-C3-C4 -118°; C2-C3-C4-C5 -176°; C3-C4-C5-C6 -63°; C4-C5-C6-C7 -110°; C4-C5-O8-C9 -82°", "delta_e_ev": 0.000}
{"conformer": "2", "shape": "C1-C2-C3-C4 20°; C2-C3-C4-C5 89°; C3-C4-C5-C6 66°; C4-C5-C6-C7 -125°; C4-C5-O8-C9 -79°", "delta_e_ev": 0.043}
{"conformer": "3", "shape": "C1-C2-C3-C4 -119°; C2-C3-C4-C5 179°; C3-C4-C5-C6 -76°; C4-C5-C6-C7 -4°; C4-C5-O8-C9 -80°", "delta_e_ev": 0.052}
{"conformer": "4", "shape": "C1-C2-C3-C4 1°; C2-C3-C4-C5 173°; C3-C4-C5-C6 -62°; C4-C5-C6-C7 119°; C4-C5-O8-C9 -84°", "delta_e_ev": 0.062}
{"conformer": "5", "shape": "C1-C2-C3-C4 -11°; C2-C3-C4-C5 -81°; C3-C4-C5-C6 -171°; C4-C5-C6-C7 122°; C4-C5-O8-C9 -131°", "delta_e_ev": 0.107}

## C=C[C@@H](C[C@H](C=C)[C@H]1CO1)c1ccc(C#N)cc1

{"conformer": "1", "shape": "C1-C2-C3-C4 -4°; C2-C3-C4-C5 -174°; C3-C4-C5-C6 -173°; C4-C5-C6-C7 118°; C4-C5-C8-C9 -149°", "delta_e_ev": 0.000}
{"conformer": "2", "shape": "C1-C2-C3-C4 -3°; C2-C3-C4-C5 -174°; C3-C4-C5-C6 -171°; C4-C5-C6-C7 -6°; C4-C5-C8-C9 -150°", "delta_e_ev": 0.010}
{"conformer": "3", "shape": "C1-C2-C3-C4 116°; C2-C3-C4-C5 -175°; C3-C4-C5-C6 -174°; C4-C5-C6-C7 119°; C4-C5-C8-C9 -149°", "delta_e_ev": 0.010}
{"conformer": "4", "shape": "C1-C2-C3-C4 119°; C2-C3-C4-C5 -65°; C3-C4-C5-C6 -66°; C4-C5-C6-C7 120°; C4-C5-C8-C9 -141°", "delta_e_ev": 0.034}
{"conformer": "5", "shape": "C1-C2-C3-C4 117°; C2-C3-C4-C5 -68°; C3-C4-C5-C6 -70°; C4-C5-C6-C7 -14°; C4-C5-C8-C9 -142°", "delta_e_ev": 0.073}

## C=C[C@H](C[C@H](C=C)[C@@H]1CO1)c1ccc(C#N)cc1

{"conformer": "1", "shape": "C1-C2-C3-C4 2°; C2-C3-C4-C5 177°; C3-C4-C5-C6 -62°; C4-C5-C6-C7 121°; C4-C5-C8-C9 145°", "delta_e_ev": 0.000}
{"conformer": "2", "shape": "C1-C2-C3-C4 3°; C2-C3-C4-C5 176°; C3-C4-C5-C6 -63°; C4-C5-C6-C7 127°; C4-C5-C8-C9 -90°", "delta_e_ev": 0.022}
{"conformer": "3", "shape": "C1-C2-C3-C4 5°; C2-C3-C4-C5 177°; C3-C4-C5-C6 -66°; C4-C5-C6-C7 127°; C4-C5-C8-C9 29°", "delta_e_ev": 0.023}
{"conformer": "4", "shape": "C1-C2-C3-C4 3°; C2-C3-C4-C5 176°; C3-C4-C5-C6 -71°; C4-C5-C6-C7 -10°; C4-C5-C8-C9 -93°", "delta_e_ev": 0.052}
{"conformer": "5", "shape": "C1-C2-C3-C4 -117°; C2-C3-C4-C5 170°; C3-C4-C5-C6 71°; C4-C5-C6-C7 106°; C4-C5-C8-C9 154°", "delta_e_ev": 0.063}

## C=C[C@H](C[C@H](C=C)[C@H]1CO1)c1ccc(C#N)cc1

{"conformer": "1", "shape": "C1-C2-C3-C4 -110°; C2-C3-C4-C5 68°; C3-C4-C5-C6 -172°; C4-C5-C6-C7 120°; C4-C5-C8-C9 -150°", "delta_e_ev": 0.000}
{"conformer": "2", "shape": "C1-C2-C3-C4 -112°; C2-C3-C4-C5 68°; C3-C4-C5-C6 -172°; C4-C5-C6-C7 -8°; C4-C5-C8-C9 -151°", "delta_e_ev": 0.007}
{"conformer": "3", "shape": "C1-C2-C3-C4 3°; C2-C3-C4-C5 179°; C3-C4-C5-C6 -68°; C4-C5-C6-C7 -16°; C4-C5-C8-C9 -141°", "delta_e_ev": 0.009}
{"conformer": "4", "shape": "C1-C2-C3-C4 128°; C2-C3-C4-C5 179°; C3-C4-C5-C6 -62°; C4-C5-C6-C7 -122°; C4-C5-C8-C9 -142°", "delta_e_ev": 0.038}
{"conformer": "5", "shape": "C1-C2-C3-C4 3°; C2-C3-C4-C5 176°; C3-C4-C5-C6 -70°; C4-C5-C6-C7 -10°; C4-C5-C8-C9 92°", "delta_e_ev": 0.048}